## Isomers of C13H22F2N2O2S, computed (isolated molecules, 298.15 K, ±1.3 kJ/mol)

isomer	ΔH relative to the lowest isomer listed (kJ/mol)
CC(=O)N[C@@]12NCC[C@@H]1[C@H](CCO)CC[C@@H](C(F)F)S2	0.0
CC(=O)N[C@@]12NCC[C@@H]1[C@H](CCO)CC[C@H](C(F)F)S2	7.9
CC(=O)N[C@@]12NCC[C@@H]1[C@@H](CCO)CC[C@H](C(F)F)S2	9.3
CC(=O)N[C@@]12NCC[C@H]1[C@@H](CCO)CC[C@H](C(F)F)S2	26.6